Enthalpies of isomers, computed (isolated molecules, 298.15 K):

C6H12N2O3S (±0.02 eV)

| isomer | ΔH relative to the lowest isomer listed (eV) |
| --- | --- |
| CSCOC(=O)NCNC(C)=O | 0.089 |
| CSCNC(=O)OCNC(C)=O | 0.000 |
| C=CCNC(=O)[C@H](N)S(C)(=O)=O | 1.513 |
| CS(=O)(=O)[C@H]1CCN(C(N)=O)C1 | 0.597 |
| C=CCS(=O)(=O)NCNC(C)=O | 1.274 |
| CS(=O)(=O)N1CCN(C=O)CC1 | 1.223 |
| CS[C@H](N)C(=O)NCOC(C)=O | 0.278 |
| COC(=O)CNC(=O)[C@H](N)SC | 0.558 |
| CS(=O)(=O)N1CC[C@H](C(N)=O)C1 | 0.719 |
| NC(=O)CNS(=O)(=O)CC1CC1 | 1.553 |
| C=CCNS(=O)(=O)CNC(C)=O | 1.446 |
| NC(=O)CS(=O)(=O)NCC1CC1 | 1.528 |

C16H29N3O3S2 (±0.04 eV)

| isomer | ΔH relative to the lowest isomer listed (eV) |
| --- | --- |
| O=C(N[C@H]1CCCNC1)[C@H]1C[C@H](S(=O)(=O)NC2CCCC2)CCS1 | 0.000 |
| CS(=O)(=O)[C@H]1CCN[C@H]2NCC[C@H]2[C@@H]1C(=O)N[C@@H]1CCCSCC1 | 0.653 |

C13H18O3Si (±0.012 eV)

| isomer | ΔH relative to the lowest isomer listed (eV) |
| --- | --- |
| C[Si](C)(C)C(=O)/C=C/[C@H](O)Oc1ccccc1 | 0.000 |
| C[Si](C)(C)C(=O)/C=C\[C@H](O)Oc1ccccc1 | 0.018 |

C11H16 (±0.02 eV)

| isomer | ΔH relative to the lowest isomer listed (eV) |
| --- | --- |
| C#C[C@H]1CCCC[C@H]1C1CC1 | 0.005 |
| C#C[C@H]1CCC[C@@H](C2CC2)C1 | 0.000 |
| C#C[C@H](C=C)C[C@H](C=C)CC | 0.629 |

C6H8N2O3 (±0.009 eV)

| isomer | ΔH relative to the lowest isomer listed (eV) |
| --- | --- |
| NC(=O)[C@H]1C(=O)N[C@@H]1[C@H]1CO1 | 0.009 |
| NC(=O)[C@H]1C(=O)N[C@@H]1[C@@H]1CO1 | 0.006 |
| NC(=O)[C@H]1C(=O)N[C@H]1[C@@H]1CO1 | 0.000 |
| NC(=O)[C@H]1C(=O)N[C@H]1[C@H]1CO1 | 0.031 |

C11H17F3N2O (±0.03 eV)

| isomer | ΔH relative to the lowest isomer listed (eV) |
| --- | --- |
| CC(=O)[C@]1(N)CCC[C@@H]2[C@H](C(F)(F)F)CN[C@H]21 | 0.000 |
| CC(C)(C)[C@H]1[C@H]2[C@@H]1N(C(F)(F)F)C[C@H]2C(N)=O | 0.303 |
| C=C[C@]12C[C@H]1[C@H](CN)[C@](NC)(OC(F)(F)F)C2 | 1.798 |
| CN(CC#N)[C@]1(OC(F)(F)F)C[C@H]1C(C)(C)C | 1.710 |

C7H11NO5S (±0.03 eV)

| isomer | ΔH relative to the lowest isomer listed (eV) |
| --- | --- |
| C=C[C@H](OC(=O)CS(C)(=O)=O)C(N)=O | 0.000 |
| C=C[C@H](OC/C=C/[N+](=O)[O-])S(C)(=O)=O | 4.610 |

C11H11NO4 (±0.011 eV)

| isomer | ΔH relative to the lowest isomer listed (eV) |
| --- | --- |
| O=C(O)C/C=C/Cc1ccc([N+](=O)[O-])cc1 | 0.000 |
| O=C(O)C/C=C\Cc1ccc([N+](=O)[O-])cc1 | 0.049 |